Calculated electron affinities of radicals (gas phase, 298.15 K, from a machine-learned potential, ±0.6 kcal/mol)

radical: anion; electron affinity (kcal/mol)
[O]C(=O)Cc1cccnc1CC(=O)O: O=C([O-])Cc1cccnc1CC(=O)O; 94.7
O=C(O)[CH]c1cccnc1CC(=O)O: O=C(O)[CH-]c1cccnc1CC(=O)O; 61.4
O=C(O)[CH]c1ncccc1CC(=O)O: O=C(O)[CH-]c1ncccc1CC(=O)O; 64.8
[O]C(=O)Cc1ncccc1CC(=O)O: O=C([O-])Cc1ncccc1CC(=O)O; 103.0